# Geometry, calculated (gas phase, Å, at the energy minimum)

## O[C@H]1C[C@H]2[C@H](C(F)F)CC[C@@]23CCOC[C@@H]3N1, C12H19F2NO2

Rotational constants (GHz): 0.683, 0.386, 0.295

36
C12H19F2NO2
C 0.5572 -1.7068 0.5117
H -1.9096 1.1043 -1.2897
H 0.4196 -3.8122 -0.0694
H -1.7292 -1.0598 0.6044
H 1.1940 -1.2778 -2.0044
H 2.2205 0.3153 1.2639
H -2.1625 2.4080 0.4432
H 0.1120 1.6167 -0.4498
C 0.0897 -0.4714 -0.2764
H -3.8416 0.9518 1.2061
O -0.7281 -2.7478 -1.3258
C 0.3404 0.9026 0.3521
F 1.9616 3.1999 -0.2455
H -0.4247 2.1296 1.9830
H 3.0630 -0.3906 -0.8168
H 2.6298 1.1177 -1.5982
C 1.8583 0.9408 0.4454
O -3.0079 0.9872 1.6824
H 3.5356 2.3291 0.5901
C -2.0275 1.3640 0.7421
C 2.2616 0.3365 -0.9340
H -0.7252 0.4081 2.1816
F 2.1081 2.7815 1.8947
H 0.3574 -1.5867 1.5797
C 2.4483 2.3069 0.6633
N -2.1877 0.5656 -0.4793
C -1.4284 -0.6664 -0.3712
C -0.6581 1.2122 1.4470
H -2.7258 -2.1795 -1.2106
H 0.5157 0.3297 -2.2540
H 1.6295 -1.8649 0.3941
H -1.7128 -1.3478 -2.4077
C 0.9812 -0.3298 -1.5180
H -1.0502 -3.1833 0.6672
C -1.7387 -1.7431 -1.3911
C -0.2254 -2.9394 -0.0100

## O[C@H]1C[C@H]2[C@@H](C(F)F)CC[C@@]23CCOC[C@H]3N1, C12H19F2NO2

Rotational constants (GHz): 0.657, 0.397, 0.296

36
C12H19F2NO2
C 0.1020 1.7428 0.9697
H 2.8628 0.1501 0.3452
C 1.4888 -0.0609 -2.1456
C -1.6778 -0.3589 -0.0616
H -0.4308 1.6439 -1.0627
O -1.2769 -2.7862 -0.0038
H 1.6280 0.2526 -3.1774
H 1.4338 -1.7012 -0.0421
C -1.3607 1.6053 1.3749
H -2.7406 0.1618 1.6068
H 0.3692 2.7986 0.9649
C -2.2605 -1.7759 -0.0987
H 0.2822 -3.3510 1.1394
C 0.0993 -0.6854 -1.9088
C 2.8337 1.0261 -0.3015
H 0.7221 1.2549 1.7241
H -0.6428 -0.2042 -2.5513
C 0.5734 -1.2973 0.4936
N -1.7797 0.2116 1.2878
O -1.6098 2.0695 2.6774
H -2.7708 -1.9475 -1.0447
H 1.7190 2.0809 -1.6994
H -1.1402 1.4806 3.2757
H -2.2268 0.2579 -0.7908
F 2.9610 2.1292 0.4880
F 3.9438 0.9882 -1.0923
H 0.0777 -1.7545 -2.1113
C 1.6048 1.1372 -1.1644
C -0.2035 -0.3480 -0.4472
H 0.9534 -0.7718 1.3701
H -2.9902 -1.8884 0.7138
C -0.3081 -2.4528 0.9747
H -0.8081 -2.1839 1.9089
H 2.2737 -0.7886 -1.9369
H -1.9687 2.2521 0.7276
C 0.2676 1.1133 -0.4021

## O[C@H]1C[C@H]2CCC[C@H](C(F)F)[C@H]2N1, C9H15F2NO

Rotational constants (GHz): 1.009, 0.748, 0.523

28
C9H15F2NO
H -0.6280 -0.8931 1.9156
O 0.5482 -2.5703 0.8628
H 0.1612 -2.0365 -1.6361
H 0.3895 1.1592 2.0384
C -0.3987 -0.1622 -0.9104
H 0.8955 -3.3446 0.4148
F 3.2077 0.6105 -1.3003
H -1.7476 2.2293 0.1443
C -0.6898 -2.2062 0.2374
H -0.6683 0.3375 -1.8469
H -2.4290 0.0166 -0.3439
C -1.3142 -1.1027 1.0954
H -2.2664 -1.4042 1.5261
C 0.9724 1.7397 0.0572
C 1.9461 0.2625 -1.6710
H 0.0521 2.8386 1.6678
H -2.0556 1.4833 1.6994
C 0.0350 1.8307 1.2524
H 1.4033 -0.3623 0.2673
C -1.4657 0.1045 0.1607
C 1.0077 0.3139 -0.4936
N -0.5548 -1.6049 -1.0706
H 1.9803 2.0490 0.3306
F 2.0373 -1.0012 -2.1877
H 1.6461 0.9229 -2.4871
C -1.3843 1.4661 0.8383
H -1.3070 -3.1022 0.1640
H 0.6269 2.4262 -0.7248

## O[C@H]1C[C@H]2NC[C@@H]2O1, C5H9NO2

Rotational constants (GHz): 4.822, 1.631, 1.384

17
C5H9NO2
H -2.7227 1.1693 0.4215
H -1.3066 2.2785 0.3479
C 0.9502 -0.6949 -0.8396
H 0.5667 1.3864 -0.6116
O 1.1770 -2.1357 1.0546
H -1.2290 -0.7771 0.4550
H -1.3531 1.5825 -1.9512
C -1.6816 1.2763 0.1328
H 0.4635 -1.6229 -1.1319
H 2.2925 -0.4135 0.9321
N -1.3677 0.8231 -1.2823
O 0.3793 0.0323 1.4519
H 1.3871 -2.2059 1.9892
C 1.2997 -0.7926 0.6915
H 1.8453 -0.5410 -1.4367
C -0.6862 0.1679 0.5325
C -0.0144 0.4674 -0.7557